**Bond dissociation enthalpy by substituent (computed, gas phase, 298.15 K, from a machine-learned potential, ±2 kJ/mol)**

| substituent | molecule | product | bond dissociation enthalpy (kJ/mol) |
| --- | --- | --- | --- |
| acetamido | CC(=O)NCC(O)(O)C#N | CC(=O)NC[C](O)O + [C]#N | 465 |
| 4-(trifluoromethyl)phenyl | N#CC(O)(O)Cc1ccc(C(F)(F)F)cc1 | [C]#N + O[C](O)Cc1ccc(C(F)(F)F)cc1 | 464 |
| hydroxymethyl | N#CC(O)(O)CCO | [C]#N + OCC[C](O)O | 465 |
| 4-aminophenyl | N#CC(O)(O)Cc1ccc(N)cc1 | [C]#N + Nc1ccc(C[C](O)O)cc1 | 469 |
| H | CC(O)(O)C#N | C[C](O)O + [C]#N | 465 |

| substituent | molecule | product | bond dissociation enthalpy (kJ/mol) |
| --- | --- | --- | --- |
| isopropyl | CC(C)CC(C)CCN | CC(C)C[CH]CCN + [CH3] | 365 |
| acetyl | CC(=O)CC(C)CCN | CC(=O)C[CH]CCN + [CH3] | 369 |
| methylsulfonyl | CC(CCN)CS(C)(=O)=O | [CH3] + CS(=O)(=O)C[CH]CCN | 351 |
| phenyl | CC(CCN)Cc1ccccc1 | [CH3] + NCC[CH]Cc1ccccc1 | 369 |
| fluoro | CC(CF)CCN | [CH3] + NCC[CH]CF | 371 |

| substituent | molecule | product | bond dissociation enthalpy (kJ/mol) |
| --- | --- | --- | --- |
| carbamoyl | NC(=O)c1nc(F)co1 | NC(=O)c1nc(F)[c]o1 + [H] | 518 |
| bromo | Fc1coc(Br)n1 | Fc1[c]oc(Br)n1 + [H] | 519 |
| methoxycarbonyl | COC(=O)c1nc(F)co1 | COC(=O)c1nc(F)[c]o1 + [H] | 517 |
| acetyl | CC(=O)c1nc(F)co1 | CC(=O)c1nc(F)[c]o1 + [H] | 517 |
| mercapto | Fc1coc(S)n1 | Fc1[c]oc(S)n1 + [H] | 519 |